Deprotonation enthalpies, calculated (gas phase, 298.15 K, ±0.6 kcal/mol):

CC(=O)Nc1occc1-c1ccccc1

ion formed,atom,deprotonation enthalpy (kcal/mol)
CC(=O)[N-]c1occc1-c1ccccc1,N,342.2
[CH2-]C(=O)Nc1occc1-c1ccccc1,C,365.4

CC(=O)Oc1cc(C(=O)O)oc1C=O

ion formed,atom,deprotonation enthalpy (kcal/mol)
CC(=O)Oc1cc(C(=O)[O-])oc1C=O,O,327.8
[CH2-]C(=O)Oc1cc(C(=O)O)oc1C=O,C,348.3

CC(=O)Oc1cc(C(F)(F)F)oc1C(C)=O

ion formed,atom,deprotonation enthalpy (kcal/mol)
[CH2-]C(=O)Oc1cc(C(F)(F)F)oc1C(C)=O,C,347.7
[CH2-]C(=O)c1oc(C(F)(F)F)cc1OC(C)=O,C,350.8

CC(=O)Oc1cc(CO)co1

ion formed,atom,deprotonation enthalpy (kcal/mol)
[CH2-]C(=O)Oc1cc(CO)co1,C,356.3
CC(=O)Oc1cc(C[O-])co1,O,368.4

CC(=O)Oc1cc(F)c(C(=O)O)o1

ion formed,atom,deprotonation enthalpy (kcal/mol)
CC(=O)Oc1cc(F)c(C(=O)[O-])o1,O,334.8
[CH2-]C(=O)Oc1cc(F)c(C(=O)O)o1,C,344.9

CC(=O)Oc1cc(F)oc1C

ion formed,atom,deprotonation enthalpy (kcal/mol)
[CH2-]C(=O)Oc1cc(F)oc1C,C,360.4

CC(=O)Oc1cc(N)c(O)o1

ion formed,atom,deprotonation enthalpy (kcal/mol)
CC(=O)Oc1cc(N)c([O-])o1,O,332.9
[CH2-]C(=O)Oc1cc(N)c(O)o1,C,359.8
CC(=O)Oc1cc([NH-])c(O)o1,N,365.3